## Isomers, computed (gas phase, 298.15 K)

### C17H26N4O2S (±1 kcal/mol)

isomer                                                              ΔH relative to the lowest isomer listed (kcal/mol)
CC(=O)N1CCCS[C@@H]1O[C@@H]1CCC[C@H](NCc2ncccn2)C1                   10.4
CCC(=O)N[C@@H]1C[C@H]2CSCC[C@@]2(N(C)c2cccc(NO)n2)C1                31.6
CCNC(=O)[C@@H]1C[C@@H](S)C[C@H]([C@](CC)(C(C)=O)c2nccnn2)C1         19.6
O=S(=O)(N[C@@H]1CCCC[C@H]2NCN[C@H]21)c1ccc2c(c1)CNCC2               18.7
CN1CC[C@@]2(C(=O)[C@@H](C(=O)Nc3ncsn3)C(C)(C)C)CCC[C@@H]12          0.0
C#C[C@@H]1CC[C@@H]2CC[C@@H](S(N)(=O)=O)C[C@H]2[C@@H]1CCCc1ncn[nH]1  32.5

### C13H15NO2S (±0.3 kcal/mol)

isomer                               ΔH relative to the lowest isomer listed (kcal/mol)
C=C[C@@H](CC(=O)O)S/C=C\c1ccc(N)cc1  0.4
C=C[C@@H](CC(=O)O)S/C=C/c1ccc(N)cc1  0.0

### C17H22S3 (±0.3 kcal/mol)

isomer                                                  ΔH relative to the lowest isomer listed (kcal/mol)
C[C@@H]1CC[C@@H]2[C@H]3SCS[C@@H]3[C@]2(CSc2ccccc2)C1    0.0
C[C@@H]1CC[C@@H]2[C@@H]3SCS[C@@H]3[C@@]2(CSc2ccccc2)C1  1.6

### C7H7NO (±0.19 kcal/mol)

isomer                     ΔH relative to the lowest isomer listed (kcal/mol)
C#C[C@@H]1CO[C@@H](C#N)C1  0.0
C#C[C@@H]1CO[C@H](C#N)C1   0.3

### C3HF3O (±0.3 kcal/mol)

isomer                                    ΔH relative to the lowest isomer listed (kcal/mol)
O=C=CC(F)(F)F                             0.0
C#COC(F)(F)F (trifluoromethoxyacetylene)  37.2

### C14H24N4O2SSi (±0.3 kcal/mol)

isomer                                                            ΔH relative to the lowest isomer listed (kcal/mol)
C[C@@H]1C[C@@]2(S(=O)(=O)Nc3ccnnn3)C[C@H]([Si](C)(C)C)C[C@H]12    36.8
C[C@@H]1C[C@@]2(S(=O)(=O)Nc3ccnnn3)C[C@H]([Si](C)(C)C)C[C@@H]12   0.0
C[C@@H]1C[C@@]2(S(=O)(=O)Nc3ccnnn3)C[C@@H]([Si](C)(C)C)C[C@@H]12  2.6

### C6H4F3N5O6S (±0.3 kcal/mol)

isomer                                                ΔH relative to the lowest isomer listed (kcal/mol)
O=C(O)CS[C@@](/C(=N/O)C(F)(F)F)(c1nnon1)[N+](=O)[O-]  0.0
O=C(O)CS[C@@](/C(=N\O)C(F)(F)F)(c1nnon1)[N+](=O)[O-]  1.4

### C11H15FO3 (±0.7 kcal/mol)

isomer                            ΔH relative to the lowest isomer listed (kcal/mol)
COc1ccc(C[C@@H](O)[C@H](O)CF)cc1  8.5
COc1ccc([C@@](O)(CCF)OC)cc1       11.5
COCC[C@@](O)(OC)c1ccc(F)cc1       11.8
OCCCOCOCc1ccc(F)cc1               17.0
COC[C@@H](O)[C@H](O)Cc1ccc(F)cc1  9.4
OCC[C@@H](O)[C@H](O)Cc1ccc(F)cc1  0.0
COCCOCOCc1ccc(F)cc1               30.4
COC(CCO)(OC)c1ccc(F)cc1           16.5